Computed reaction enthalpies from bond strengths (isolated molecules, 298.15 K, bond dissociation enthalpies in kcal/mol, machine-learned potential, ±0.6 kcal/mol):

CC#CCCCCC(C)=O + BrBr → CC#CCCBr + CC(=O)CCBr; broken C-C in CC#CCCCCC(C)=O 90.3, Br-Br in BrBr 46.0; formed C-Br in CC#CCCBr 71.8, C-Br in CC(=O)CCBr 70.7; ΔH 136.3 - 142.5 = -6.2 kcal/mol

O=Cc1cnccc1C(=O)O + OO → O=Cc1cnccc1O + O=C(O)O; broken C-C in O=Cc1cnccc1C(=O)O 101.2, O-O in OO 50.1; formed C-O in O=Cc1cnccc1O 120.5, C-O in O=C(O)O 111.2; ΔH 151.3 - 231.7 = -80.4 kcal/mol